Conformers of C1CS[C@H]2NCC[C@@H]2C1, calculated (gas phase, atoms numbered as in the SMILES, hydrogens last, ±0.004 eV)

conformer: shape | ΔE (eV)
- 1: N5 on C4 equatorial; C7 on C8 equatorial | 0.000
- 2: differs in other angles | 0.177
- 3: differs in other angles | 0.230